## Isomers (computed, isolated molecules, 298.15 K)

### C5H9NO2 (±0.4 kcal/mol)

isomer: ΔH relative to the lowest isomer listed (kcal/mol)
C[C@H]1CC(=O)N(O)C1: 42.1
O=C(O)N1CCCC1: 0.0

### C7H10N2O3 (±0.2 kcal/mol)

CC(=O)C[C@H]1C(=O)N[C@@H]1C(N)=O: 0.0
CC(=O)C[C@H]1C(=O)N[C@H]1C(N)=O: 1.6

### C7H11ClN8O4 (±0.3 kcal/mol)

NCN(C(=O)Nc1nnon1)[C@]1([N+](=O)[O-])CNC[C@@H]1Cl: 0.0
NCN(C(=O)Nc1nnon1)[C@]1([N+](=O)[O-])CNC[C@H]1Cl: 1.1

### C10H10FNO (±0.2 kcal/mol)

C=CO[C@H](F)/C=C\c1ccncc1: 1.6
C=CO[C@H](F)/C=C/c1ccncc1: 0.0

### C12H20F3N3O2S (±0.3 kcal/mol)

C[C@H]1[C@H](C[C@H]2CNCSC2)N[C@H]2[C@@H](OC(F)(F)F)N[C@@]12O: 0.0
C[C@H]1[C@@H](C[C@H]2CNCSC2)N[C@H]2[C@H](OC(F)(F)F)N[C@@]12O: 3.5
C[C@H]1[C@H](C[C@@H]2CNCSC2)N[C@@H]2[C@@H](OC(F)(F)F)N[C@]12O: 1.4
C[C@H]1[C@H](C[C@H]2CNCSC2)N[C@@H]2[C@H](OC(F)(F)F)N[C@]12O: 3.5

### C7H13FN2O (±0.5 kcal/mol)

CC(=O)NN1CCC(F)CC1: 29.5
CC(=O)N[C@H]1CCC[C@H](F)N1: 0.0
CC(=O)NC1CCN(F)CC1: 48.4

### C6H9ClO (±0.18 kcal/mol)

C=C[C@H]1C[C@H](Cl)CO1: 0.0
C=C[C@H]1C[C@@H](Cl)CO1: 0.7

### C13H13F3O (±0.3 kcal/mol)

O[C@H]1C=CCC[C@H]1c1ccc(C(F)(F)F)cc1: 0.6
O[C@H]1C=CCC[C@@H]1c1ccc(C(F)(F)F)cc1: 0.0